**Bond lengths and angles of O=C(Cc1cccs1)C[C@@H](O)Oc1ccccc1, computed (isolated molecules, atoms numbered as in the SMILES, hydrogens last)**

bond,length (Å)
O1=C2,1.215
C2-C3,1.514
C3-C4,1.496
C4:C5,1.367
C5:C6,1.422
C6:C7,1.365
C7:S8,1.712
C2-C9,1.514
C9-C10,1.523
C10-O11,1.386
C10-O12,1.420
O12-C13,1.370
C13:C14,1.392
C14:C15,1.393
C15:C16,1.388
C16:C17,1.393
C17:C18,1.386
S8:C4,1.722
C18:C13,1.393
C3-H19,1.093
C3-H20,1.088
C5-H21,1.080
C6-H22,1.079
C7-H23,1.077
C9-H24,1.090
C9-H25,1.087
C10-H26,1.091
O11-H27,0.968
C14-H28,1.078
C15-H29,1.081
C16-H30,1.080
C17-H31,1.081
C18-H32,1.081

angle,value (degrees)
O1-C2-C3,121.3
O1-C2-C9,120.7
C3-C2-C9,118.1
C2-C3-C4,112.6
C3-C4-C5,128.1
C3-C4-S8,121.0
C5-C4-S8,110.8
C4-C5-C6,113.1
C5-C6-C7,112.3
C6-C7-S8,111.6
C7-S8-C4,92.3
C2-C9-C10,109.5
C9-C10-O11,113.0
C9-C10-O12,104.6